Calculated bond lengths and angles (gas phase, atoms numbered as in the SMILES, hydrogens last)

**FC(F)(F)c1ncccc1CCl**

{"bond": "F1-C2", "length_angstrom": 1.346}
{"bond": "C2-F3", "length_angstrom": 1.319}
{"bond": "C2-F4", "length_angstrom": 1.340}
{"bond": "C2-C5", "length_angstrom": 1.517}
{"bond": "C5:N6", "length_angstrom": 1.329}
{"bond": "N6:C7", "length_angstrom": 1.332}
{"bond": "C7:C8", "length_angstrom": 1.389}
{"bond": "C8:C9", "length_angstrom": 1.385}
{"bond": "C9:C10", "length_angstrom": 1.392}
{"bond": "C10-C11", "length_angstrom": 1.498}
{"bond": "C11-Cl12", "length_angstrom": 1.792}
{"bond": "C10:C5", "length_angstrom": 1.398}

{"angle": "F1-C2-F3", "value_degrees": 107.6}
{"angle": "F1-C2-F4", "value_degrees": 106.7}
{"angle": "F1-C2-C5", "value_degrees": 110.5}
{"angle": "F3-C2-F4", "value_degrees": 107.8}
{"angle": "F3-C2-C5", "value_degrees": 112.8}
{"angle": "F4-C2-C5", "value_degrees": 111.2}
{"angle": "C2-C5-N6", "value_degrees": 115.1}
{"angle": "C2-C5-C10", "value_degrees": 120.6}
{"angle": "N6-C5-C10", "value_degrees": 124.3}
{"angle": "C5-N6-C7", "value_degrees": 117.8}
{"angle": "N6-C7-C8", "value_degrees": 123.1}
{"angle": "C7-C8-C9", "value_degrees": 118.3}
{"angle": "C8-C9-C10", "value_degrees": 119.8}
{"angle": "C9-C10-C11", "value_degrees": 119.1}

**FC(F)c1cccnc1Cc1ccccc1**

{"bond": "F1-C2", "length_angstrom": 1.366}
{"bond": "C2-F3", "length_angstrom": 1.357}
{"bond": "C2-C4", "length_angstrom": 1.501}
{"bond": "C4:C5", "length_angstrom": 1.386}
{"bond": "C5:C6", "length_angstrom": 1.388}
{"bond": "C6:C7", "length_angstrom": 1.386}
{"bond": "C7:N8", "length_angstrom": 1.337}
{"bond": "N8:C9", "length_angstrom": 1.336}
{"bond": "C9-C10", "length_angstrom": 1.507}
{"bond": "C10-C11", "length_angstrom": 1.513}
{"bond": "C11:C12", "length_angstrom": 1.396}
{"bond": "C12:C13", "length_angstrom": 1.389}
{"bond": "C13:C14", "length_angstrom": 1.392}
{"bond": "C14:C15", "length_angstrom": 1.389}
{"bond": "C15:C16", "length_angstrom": 1.392}
{"bond": "C9:C4", "length_angstrom": 1.403}
{"bond": "C16:C11", "length_angstrom": 1.393}

{"angle": "F1-C2-F3", "value_degrees": 106.6}
{"angle": "F1-C2-C4", "value_degrees": 110.3}
{"angle": "F3-C2-C4", "value_degrees": 110.7}
{"angle": "C2-C4-C5", "value_degrees": 120.7}
{"angle": "C2-C4-C9", "value_degrees": 120.2}
{"angle": "C5-C4-C9", "value_degrees": 119.1}
{"angle": "C4-C5-C6", "value_degrees": 118.8}
{"angle": "C5-C6-C7", "value_degrees": 118.2}
{"angle": "C6-C7-N8", "value_degrees": 123.6}
{"angle": "C7-N8-C9", "value_degrees": 118.3}
{"angle": "N8-C9-C10", "value_degrees": 116.0}
{"angle": "N8-C9-C4", "value_degrees": 122.0}
{"angle": "C10-C9-C4", "value_degrees": 122.0}
{"angle": "C9-C10-C11", "value_degrees": 112.7}

**FC(F)c1ncccc1-c1ccccc1**

{"bond": "F1-C2", "length_angstrom": 1.355}
{"bond": "C2-F3", "length_angstrom": 1.364}
{"bond": "C2-C4", "length_angstrom": 1.507}
{"bond": "C4:N5", "length_angstrom": 1.335}
{"bond": "N5:C6", "length_angstrom": 1.333}
{"bond": "C6:C7", "length_angstrom": 1.387}
{"bond": "C7:C8", "length_angstrom": 1.386}
{"bond": "C8:C9", "length_angstrom": 1.396}
{"bond": "C9-C10", "length_angstrom": 1.483}
{"bond": "C10:C11", "length_angstrom": 1.396}
{"bond": "C11:C12", "length_angstrom": 1.389}
{"bond": "C12:C13", "length_angstrom": 1.390}
{"bond": "C13:C14", "length_angstrom": 1.390}
{"bond": "C14:C15", "length_angstrom": 1.390}
{"bond": "C9:C4", "length_angstrom": 1.402}
{"bond": "C15:C10", "length_angstrom": 1.395}

{"angle": "F1-C2-F3", "value_degrees": 106.9}
{"angle": "F1-C2-C4", "value_degrees": 111.8}
{"angle": "F3-C2-C4", "value_degrees": 110.9}
{"angle": "C2-C4-N5", "value_degrees": 112.2}
{"angle": "C2-C4-C9", "value_degrees": 124.0}
{"angle": "N5-C4-C9", "value_degrees": 123.9}
{"angle": "C4-N5-C6", "value_degrees": 118.3}
{"angle": "N5-C6-C7", "value_degrees": 122.8}
{"angle": "C6-C7-C8", "value_degrees": 118.4}
{"angle": "C7-C8-C9", "value_degrees": 120.2}
{"angle": "C8-C9-C10", "value_degrees": 118.7}
{"angle": "C8-C9-C4", "value_degrees": 116.4}
{"angle": "C10-C9-C4", "value_degrees": 124.8}
{"angle": "C9-C10-C11", "value_degrees": 119.0}

**FC(F)c1ncccc1[C@H]1CO1**

{"bond": "F1-C2", "length_angstrom": 1.362}
{"bond": "C2-F3", "length_angstrom": 1.362}
{"bond": "C2-C4", "length_angstrom": 1.503}
{"bond": "C4:N5", "length_angstrom": 1.333}
{"bond": "N5:C6", "length_angstrom": 1.335}
{"bond": "C6:C7", "length_angstrom": 1.388}
{"bond": "C7:C8", "length_angstrom": 1.387}
{"bond": "C8:C9", "length_angstrom": 1.390}
{"bond": "C9-C10", "length_angstrom": 1.487}
{"bond": "C10-C11", "length_angstrom": 1.465}
{"bond": "C11-O12", "length_angstrom": 1.429}
{"bond": "C9:C4", "length_angstrom": 1.398}
{"bond": "O12-C10", "length_angstrom": 1.427}

{"angle": "F1-C2-F3", "value_degrees": 106.3}
{"angle": "F1-C2-C4", "value_degrees": 110.8}
{"angle": "F3-C2-C4", "value_degrees": 110.7}
{"angle": "C2-C4-N5", "value_degrees": 113.8}
{"angle": "C2-C4-C9", "value_degrees": 122.1}
{"angle": "N5-C4-C9", "value_degrees": 124.1}
{"angle": "C4-N5-C6", "value_degrees": 117.7}
{"angle": "N5-C6-C7", "value_degrees": 123.0}
{"angle": "C6-C7-C8", "value_degrees": 118.8}
{"angle": "C7-C8-C9", "value_degrees": 119.3}
{"angle": "C8-C9-C10", "value_degrees": 120.5}
{"angle": "C8-C9-C4", "value_degrees": 117.2}
{"angle": "C10-C9-C4", "value_degrees": 122.3}
{"angle": "C9-C10-C11", "value_degrees": 120.2}